Enthalpies of homolysis (computed, isolated molecules, 298.15 K, ±2 kJ/mol):

CC(=O)OC1COC(N(C)C)C1

bond: radicals formed; enthalpy of homolysis (kJ/mol)
C-O: C[C]=O + CN(C)C1CC([O])CO1; 418.1
C-H: CC(=O)O[C]1COC(N(C)C)C1 + [H]; 415.4
C-H: CC(=O)OC1[CH]C(N(C)C)OC1 + [H]; 415.1
C-H: [CH2]C(=O)OC1COC(N(C)C)C1 + [H]; 412.6
C-C: [CH3] + CN(C)C1CC(O[C]=O)CO1; 394.9
C-H: [CH2]N(C)C1CC(OC(C)=O)CO1 + [H]; 390.6
C-H: CC(=O)OC1CO[C](N(C)C)C1 + [H]; 388.5
C-H: CC(=O)OC1[CH]OC(N(C)C)C1 + [H]; 387.6
C-O: CC([O])=O + CN(C)C1C[CH]CO1; 370.7
C-N: C[N]C1CC(OC(C)=O)CO1 + [CH3]; 337.1
C-N: CC(=O)OC1C[CH]OC1 + C[N]C; 334.1

CC(=O)OC1COC(N)C1

N-H: CC(=O)OC1COC([NH])C1 + [H]; 429.4
C-H: CC(=O)OC1[CH]C(N)OC1 + [H]; 422.2
C-H: CC(=O)O[C]1COC(N)C1 + [H]; 416.3
C-O: C[C]=O + NC1CC([O])CO1; 416.2
C-H: [CH2]C(=O)OC1COC(N)C1 + [H]; 412.3
C-H: CC(=O)OC1CO[C](N)C1 + [H]; 396.5
C-C: [CH3] + NC1CC(O[C]=O)CO1; 395.2
C-H: CC(=O)OC1[CH]OC(N)C1 + [H]; 386.1
C-O: CC([O])=O + NC1C[CH]CO1; 371.4
C-N: CC(=O)OC1C[CH]OC1 + [NH2]; 369.7

CC(=O)OC1COC(OC(C)=O)C1

C-O: C[C]=O + CC(=O)OC1CC([O])CO1; 422.2
C-H: CC(=O)OC1[CH]C(OC(C)=O)OC1 + [H]; 421.5
C-H: CC(=O)O[C]1COC(OC(C)=O)C1 + [H]; 416.1
C-H: [CH2]C(=O)OC1COC(OC(C)=O)C1 + [H]; 413.7
C-H: CC(=O)O[C]1CC(OC(C)=O)CO1 + [H]; 413.2
C-H: [CH2]C(=O)OC1CC(OC(C)=O)CO1 + [H]; 413.0
C-O: CC(=O)OC1COC([O])C1 + C[C]=O; 409.5
C-H: CC(=O)OC1[CH]OC(OC(C)=O)C1 + [H]; 400.8
C-C: [CH3] + CC(=O)OC1CC(O[C]=O)CO1; 397.2
C-C: CC(=O)OC1COC(O[C]=O)C1 + [CH3]; 393.5
C-O: CC(=O)OC1C[CH]OC1 + CC([O])=O; 376.5
C-O: CC([O])=O + CC(=O)OC1C[CH]CO1; 369.4

CC(=O)OC1COC(c2ccccc2)C1

C-H: CC(=O)OC1COC(c2[c]cccc2)C1 + [H]; 473.5
C-H: CC(=O)OC1COC(c2cc[c]cc2)C1 + [H]; 472.4
C-H: CC(=O)OC1COC(c2c[c]ccc2)C1 + [H]; 470.1
C-O: C[C]=O + [O]C1COC(c2ccccc2)C1; 420.1
C-H: CC(=O)O[C]1COC(c2ccccc2)C1 + [H]; 417.0
C-H: CC(=O)OC1[CH]C(c2ccccc2)OC1 + [H]; 415.6
C-C: CC(=O)OC1C[CH]OC1 + [c]1ccccc1; 413.0
C-H: [CH2]C(=O)OC1COC(c2ccccc2)C1 + [H]; 412.0
C-C: [CH3] + O=[C]OC1COC(c2ccccc2)C1; 395.5
C-H: CC(=O)OC1[CH]OC(c2ccccc2)C1 + [H]; 388.3
C-O: CC([O])=O + [CH]1COC(c2ccccc2)C1; 372.0
C-H: CC(=O)OC1CO[C](c2ccccc2)C1 + [H]; 340.6

CC(C)(C)C1CC(C#N)CO1

C-C: CC(C)(C)C1C[CH]CO1 + [C]#N; 494.4
C-H: [CH2]C(C)(C)C1CC(C#N)CO1 + [H]; 427.2
C-H: CC(C)(C)C1[CH]C(C#N)CO1 + [H]; 415.1
C-H: CC(C)(C)C1CC(C#N)[CH]O1 + [H]; 393.9
C-H: CC(C)(C)[C]1CC(C#N)CO1 + [H]; 391.6
C-H: CC(C)(C)C1C[C](C#N)CO1 + [H]; 375.5
C-C: [CH3] + C[C](C)C1CC(C#N)CO1; 368.7
C-C: C[C](C)C + N#CC1C[CH]OC1; 350.6

CC(C)(C)C1CC(C2CC2)CO1

C-H: CC(C)(C)C1CC(C2[CH]C2)CO1 + [H]; 455.1
C-H: CC(C)(C)C1CC([C]2CC2)CO1 + [H]; 444.6
C-H: [CH2]C(C)(C)C1CC(C2CC2)CO1 + [H]; 426.5
C-H: CC(C)(C)C1[CH]C(C2CC2)CO1 + [H]; 409.0
C-C: CC(C)(C)C1C[CH]CO1 + [CH]1CC1; 405.2
C-H: CC(C)(C)C1C[C](C2CC2)CO1 + [H]; 398.1
C-H: CC(C)(C)C1CC(C2CC2)[CH]O1 + [H]; 390.5
C-H: CC(C)(C)[C]1CC(C2CC2)CO1 + [H]; 388.6
C-C: [CH3] + C[C](C)C1CC(C2CC2)CO1; 367.0
C-C: C[C](C)C + [CH]1CC(C2CC2)CO1; 346.8